# Calculated conformers (isolated molecules, atoms numbered as in the SMILES, hydrogens last, ±0.1 kcal/mol)

## c1noc(O[C@@H]2CN[C@@H]3CCNCC[C@H]3C2)n1

{"conformer": "1", "shape": "O3-C4-O5-C6 178°; C4-O5-C6-C7 -72°", "energy_above_the_lowest_kcal_per_mol": 0.00}
{"conformer": "2", "shape": "O3-C4-O5-C6 -179°; C4-O5-C6-C7 -161°; O5 on C6 axial; C10 on C9 equatorial; C14 on C15 equatorial", "energy_above_the_lowest_kcal_per_mol": 0.31}
{"conformer": "3", "shape": "O3-C4-O5-C6 179°; C4-O5-C6-C7 -76°; O5 on C6 axial; C10 on C9 equatorial; C14 on C15 equatorial", "energy_above_the_lowest_kcal_per_mol": 0.86}
{"conformer": "4", "shape": "O3-C4-O5-C6 -179°; C4-O5-C6-C7 -75°", "energy_above_the_lowest_kcal_per_mol": 1.30}
{"conformer": "5", "shape": "O3-C4-O5-C6 -179°; C4-O5-C6-C7 -159°", "energy_above_the_lowest_kcal_per_mol": 1.59}

## c1noc(O[C@@H]2CN[C@H]3CCNCC[C@@H]3C2)n1

{"conformer": "1", "shape": "O3-C4-O5-C6 178°; C4-O5-C6-C7 -81°; O5 on C6 equatorial; C10 on C9 equatorial; C14 on C15 equatorial", "energy_above_the_lowest_kcal_per_mol": 0.00}
{"conformer": "2", "shape": "O3-C4-O5-C6 -179°; C4-O5-C6-C7 -159°; O5 on C6 equatorial; C10 on C9 equatorial; C14 on C15 equatorial", "energy_above_the_lowest_kcal_per_mol": 0.04}
{"conformer": "3", "shape": "O3-C4-O5-C6 -179°; C4-O5-C6-C7 -159°; O5 on C6 equatorial; C10 on C9 equatorial; C14 on C15 equatorial", "energy_above_the_lowest_kcal_per_mol": 0.49}
{"conformer": "4", "shape": "O3-C4-O5-C6 3°; C4-O5-C6-C7 -162°; O5 on C6 equatorial; C10 on C9 equatorial; C14 on C15 equatorial", "energy_above_the_lowest_kcal_per_mol": 2.35}
{"conformer": "5", "shape": "O3-C4-O5-C6 3°; C4-O5-C6-C7 -161°; O5 on C6 equatorial; C10 on C9 equatorial; C14 on C15 equatorial", "energy_above_the_lowest_kcal_per_mol": 2.74}

## c1noc(OCN2CCCN2)n1

{"conformer": "1", "shape": "O3-C4-O5-C6 179°; C4-O5-C6-N7 177°; O5-C6-N7-C8 -56°", "energy_above_the_lowest_kcal_per_mol": 0.00}
{"conformer": "2", "shape": "O3-C4-O5-C6 -179°; C4-O5-C6-N7 -177°; O5-C6-N7-C8 61°", "energy_above_the_lowest_kcal_per_mol": 1.13}
{"conformer": "3", "shape": "O3-C4-O5-C6 3°; C4-O5-C6-N7 179°; O5-C6-N7-C8 61°", "energy_above_the_lowest_kcal_per_mol": 3.33}
{"conformer": "4", "shape": "O3-C4-O5-C6 23°; C4-O5-C6-N7 118°; O5-C6-N7-C8 60°", "energy_above_the_lowest_kcal_per_mol": 4.27}
{"conformer": "5", "shape": "O3-C4-O5-C6 169°; C4-O5-C6-N7 -81°; O5-C6-N7-C8 171°", "energy_above_the_lowest_kcal_per_mol": 4.57}

## c1noc2c1[C@@H]1SCCC[C@@H]1OC2

{"conformer": "1", "shape": "C5 on C6 equatorial; O12 on C11 axial", "energy_above_the_lowest_kcal_per_mol": 0.00}
{"conformer": "2", "shape": "differs in other angles", "energy_above_the_lowest_kcal_per_mol": 2.94}
{"conformer": "3", "shape": "differs in other angles", "energy_above_the_lowest_kcal_per_mol": 3.42}

## c1noc2c1[C@@H]1SCCC[C@H]1OC2

{"conformer": "1", "shape": "C5 on C6 equatorial; O12 on C11 equatorial", "energy_above_the_lowest_kcal_per_mol": 0.00}
{"conformer": "2", "shape": "differs in other angles", "energy_above_the_lowest_kcal_per_mol": 4.89}

## c1noc2c1CCCCO2

{"conformer": "1", "shape": "differs in other angles", "energy_above_the_lowest_kcal_per_mol": 0.00}
{"conformer": "2", "shape": "differs in other angles", "energy_above_the_lowest_kcal_per_mol": 1.45}